## Conformers (computed, gas phase, atoms numbered as in the SMILES, hydrogens last, from a machine-learned potential, ±0.1 kcal/mol)

### CC(C)(C)[C@H]1NCCCO1

| conformer | shape | ΔE (kcal/mol) |
| --- | --- | --- |
| 1 | C1-C2-C5-N6 59°; C2 on C5 equatorial | 0.00 |
| 2 | C1-C2-C5-N6 178°; C2 on C5 equatorial | 2.11 |
| 3 | C1-C2-C5-N6 55° | 6.43 |
| 4 | C1-C2-C5-N6 59° | 7.33 |

### CC(C)(C)[C@H]1NCCc2c[nH]cc21

| conformer | shape | ΔE (kcal/mol) |
| --- | --- | --- |
| 1 | C1-C2-C5-N6 -66° | 0.00 |
| 2 | C1-C2-C5-N6 174° | 0.82 |

### CC(C)(C)[C@H]1NCNC[C@@H]1C(F)F

| conformer | shape | ΔE (kcal/mol) |
| --- | --- | --- |
| 1 | C1-C2-C5-N6 163°; C9-C10-C11-F12 55°; C2 on C5 axial; C11 on C10 axial | 0.00 |
| 2 | C1-C2-C5-N6 -56°; C9-C10-C11-F12 -54° | 0.61 |
| 3 | C1-C2-C5-N6 163°; C9-C10-C11-F12 172°; C2 on C5 axial; C11 on C10 axial | 0.81 |
| 4 | C1-C2-C5-N6 53°; C9-C10-C11-F12 61° | 1.09 |
| 5 | C1-C2-C5-N6 173°; C9-C10-C11-F12 165° | 3.35 |

### CC(C)(C)[C@H]1NCNC[C@H]2CCCCC[C@@H]21

| conformer | shape | ΔE (kcal/mol) |
| --- | --- | --- |
| 1 | C1-C2-C5-N6 -67° | 0.00 |
| 2 | C1-C2-C5-N6 -70° | 0.97 |
| 3 | C1-C2-C5-N6 -74° | 2.41 |
| 4 | C1-C2-C5-N6 -180° | 2.84 |
| 5 | C1-C2-C5-N6 55° | 5.31 |

### CC(C)(C)[C@H]1NCNC[C@@H]2CCCCC[C@H]21

| conformer | shape | ΔE (kcal/mol) |
| --- | --- | --- |
| 1 | C1-C2-C5-N6 -169° | 0.00 |
| 2 | C1-C2-C5-N6 -51° | 2.36 |
| 3 | C1-C2-C5-N6 -54° | 2.52 |
| 4 | C1-C2-C5-N6 71° | 5.35 |

### CC(C)(C)[C@H]1NCS[C@H]1S(C)(=O)=O

| conformer | shape | ΔE (kcal/mol) |
| --- | --- | --- |
| 1 | C1-C2-C5-N6 -51°; S8-C9-S10-C11 -48°; hydrogen bond N6-H···O12 2.24 Å | 0.00 |
| 2 | C1-C2-C5-N6 -54°; S8-C9-S10-C11 63° | 4.98 |
| 3 | C1-C2-C5-N6 -175°; S8-C9-S10-C11 -162°; hydrogen bond N6-H···O12 2.23 Å | 5.61 |
| 4 | C1-C2-C5-N6 -48°; S8-C9-S10-C11 62° | 6.25 |